Bond strengths of CC(=O)CC(Cl)c1ccncc1, calculated (isolated molecules, 298.15 K, ±0.5 kcal/mol)

bond,radicals formed,bond dissociation enthalpy (kcal/mol)
C-H,CC(=O)CC(Cl)c1[c]cncc1 + [H],114.0
C-H,CC(=O)CC(Cl)c1c[c]ncc1 + [H],107.5
C-C,CC(=O)C[CH]Cl + [c]1ccncc1,100.1
C-H,[CH2]C(=O)CC(Cl)c1ccncc1 + [H],96.4
C-H,CC(=O)[CH]C(Cl)c1ccncc1 + [H],93.4
C-H,CC(=O)C[C](Cl)c1ccncc1 + [H],86.5
C-C,[CH3] + O=[C]CC(Cl)c1ccncc1,85.9
C-C,C[C]=O + [CH2]C(Cl)c1ccncc1,83.7
C-Cl,CC(=O)C[CH]c1ccncc1 + [Cl],72.4
C-C,[CH2]C(C)=O + Cl[CH]c1ccncc1,71.6